**Bond lengths and angles (computed, gas phase, atoms numbered as in the SMILES, hydrogens last)**

**CO/C=N\OC(=O)CC1CCC1**

| bond | length (Å) |
| --- | --- |
| C1-O2 | 1.427 |
| O2-C3 | 1.336 |
| C3=N4 | 1.274 |
| N4-O5 | 1.412 |
| O5-C6 | 1.369 |
| C6=O7 | 1.194 |
| C6-C8 | 1.507 |
| C8-C9 | 1.510 |
| C9-C10 | 1.544 |
| C10-C11 | 1.545 |
| C11-C12 | 1.545 |
| C12-C9 | 1.544 |
| C1-H13 | 1.083 |
| C1-H14 | 1.089 |
| C1-H15 | 1.089 |
| C3-H16 | 1.084 |
| C8-H17 | 1.094 |
| C8-H18 | 1.091 |
| C9-H19 | 1.090 |
| C10-H20 | 1.092 |
| C10-H21 | 1.087 |
| C11-H22 | 1.089 |
| C11-H23 | 1.087 |
| C12-H24 | 1.088 |
| C12-H25 | 1.091 |

| angle | value (degrees) |
| --- | --- |
| C1-O2-C3 | 114.0 |
| O2-C3-N4 | 125.8 |
| C3-N4-O5 | 109.3 |
| N4-O5-C6 | 112.0 |
| O5-C6-O7 | 125.0 |
| O5-C6-C8 | 108.8 |
| O7-C6-C8 | 126.3 |
| C6-C8-C9 | 111.9 |
| C8-C9-C10 | 118.7 |
| C8-C9-C12 | 118.5 |
| C10-C9-C12 | 88.2 |
| C9-C10-C11 | 88.1 |
| C10-C11-C12 | 88.1 |
| C11-C12-C9 | 88.1 |

**CO/C=N/OC(=O)CCC(=O)O**

| bond | length (Å) |
| --- | --- |
| C1-O2 | 1.433 |
| O2-C3 | 1.327 |
| C3=N4 | 1.275 |
| N4-O5 | 1.424 |
| O5-C6 | 1.357 |
| C6=O7 | 1.196 |
| C6-C8 | 1.509 |
| C8-C9 | 1.515 |
| C9-C10 | 1.503 |
| C10=O11 | 1.203 |
| C10-O12 | 1.346 |
| C1-H13 | 1.083 |
| C1-H14 | 1.087 |
| C1-H15 | 1.087 |
| C3-H16 | 1.083 |
| C8-H17 | 1.087 |
| C8-H18 | 1.091 |
| C9-H19 | 1.089 |
| C9-H20 | 1.090 |
| O12-H21 | 0.965 |

| angle | value (degrees) |
| --- | --- |
| C1-O2-C3 | 115.2 |
| O2-C3-N4 | 121.7 |
| C3-N4-O5 | 107.2 |
| N4-O5-C6 | 112.1 |
| O5-C6-O7 | 125.3 |
| O5-C6-C8 | 109.1 |
| O7-C6-C8 | 125.6 |
| C6-C8-C9 | 110.8 |
| C8-C9-C10 | 111.3 |
| C9-C10-O11 | 125.4 |
| C9-C10-O12 | 111.7 |
| O11-C10-O12 | 122.9 |

**CO/C=N\OC(=O)CCC(=O)O**

| bond | length (Å) |
| --- | --- |
| C1-O2 | 1.427 |
| O2-C3 | 1.335 |
| C3=N4 | 1.274 |
| N4-O5 | 1.413 |
| O5-C6 | 1.362 |
| C6=O7 | 1.194 |
| C6-C8 | 1.508 |
| C8-C9 | 1.514 |
| C9-C10 | 1.504 |
| C10=O11 | 1.203 |
| C10-O12 | 1.347 |
| C1-H13 | 1.084 |
| C1-H14 | 1.089 |
| C1-H15 | 1.089 |
| C3-H16 | 1.084 |
| C8-H17 | 1.090 |
| C8-H18 | 1.088 |
| C9-H19 | 1.088 |
| C9-H20 | 1.091 |
| O12-H21 | 0.965 |

| angle | value (degrees) |
| --- | --- |
| C1-O2-C3 | 114.1 |
| O2-C3-N4 | 125.8 |
| C3-N4-O5 | 109.2 |
| N4-O5-C6 | 112.0 |
| O5-C6-O7 | 125.6 |
| O5-C6-C8 | 108.7 |
| O7-C6-C8 | 125.7 |
| C6-C8-C9 | 110.9 |
| C8-C9-C10 | 111.5 |
| C9-C10-O11 | 125.4 |
| C9-C10-O12 | 111.7 |
| O11-C10-O12 | 122.8 |